**Calculated conformers (gas phase, atoms numbered as in the SMILES, hydrogens last, machine-learned potential, ±0.1 kcal/mol)**

c1cnc(OC[C@H](C[C@H]2CCCNCC2)C[C@H]2CCSC2)nc1:

conformer: shape | relative energy (kcal/mol)
1: N3-C4-O5-C6 -3°; C4-O5-C6-C7 -81°; O5-C6-C7-C8 -59°; C6-C7-C8-C9 176°; C7-C8-C9-C10 180° | 0.00
2: N3-C4-O5-C6 -1°; C4-O5-C6-C7 -176°; O5-C6-C7-C8 56°; C6-C7-C8-C9 47°; C7-C8-C9-C10 60° | 0.62
3: N3-C4-O5-C6 -2°; C4-O5-C6-C7 -81°; O5-C6-C7-C8 -50°; C6-C7-C8-C9 -79°; C7-C8-C9-C10 63° | 3.58
4: N3-C4-O5-C6 179°; C4-O5-C6-C7 -177°; O5-C6-C7-C8 172°; C6-C7-C8-C9 61°; C7-C8-C9-C10 -83° | 4.56
5: N3-C4-O5-C6 0°; C4-O5-C6-C7 -179°; O5-C6-C7-C8 58°; C6-C7-C8-C9 52°; C7-C8-C9-C10 56° | 4.57

c1cnc(OC[C@H](C[C@H]2CCCNCC2)C[C@@H]2CCSC2)nc1:

1: N3-C4-O5-C6 -5°; C4-O5-C6-C7 -79°; O5-C6-C7-C8 -62°; C6-C7-C8-C9 168°; C7-C8-C9-C10 178° | 0.00
2: N3-C4-O5-C6 180°; C4-O5-C6-C7 -180°; O5-C6-C7-C8 -172°; C6-C7-C8-C9 176°; C7-C8-C9-C10 172° | 0.22
3: N3-C4-O5-C6 -179°; C4-O5-C6-C7 178°; O5-C6-C7-C8 -63°; C6-C7-C8-C9 134°; C7-C8-C9-C10 164° | 0.24
4: N3-C4-O5-C6 -5°; C4-O5-C6-C7 -74°; O5-C6-C7-C8 -61°; C6-C7-C8-C9 66°; C7-C8-C9-C10 60° | 0.44
5: N3-C4-O5-C6 179°; C4-O5-C6-C7 -180°; O5-C6-C7-C8 61°; C6-C7-C8-C9 72°; C7-C8-C9-C10 162° | 0.99

c1cnc(OC[C@H](C[C@@H]2CCCNCC2)C[C@H]2CCSC2)nc1:

1: N3-C4-O5-C6 -7°; C4-O5-C6-C7 -76°; O5-C6-C7-C8 -57°; C6-C7-C8-C9 170°; C7-C8-C9-C10 -47° | 0.00
2: N3-C4-O5-C6 -179°; C4-O5-C6-C7 179°; O5-C6-C7-C8 -61°; C6-C7-C8-C9 175°; C7-C8-C9-C10 -48° | 1.45
3: N3-C4-O5-C6 1°; C4-O5-C6-C7 180°; O5-C6-C7-C8 -173°; C6-C7-C8-C9 60°; C7-C8-C9-C10 175° | 2.75
4: N3-C4-O5-C6 177°; C4-O5-C6-C7 -174°; O5-C6-C7-C8 177°; C6-C7-C8-C9 -178°; C7-C8-C9-C10 -62° | 4.44
5: N3-C4-O5-C6 179°; C4-O5-C6-C7 -180°; O5-C6-C7-C8 -180°; C6-C7-C8-C9 176°; C7-C8-C9-C10 -58° | 4.75

c1cnc(OC[C@H](C[C@@H]2CCCNCC2)C[C@@H]2CCSC2)nc1:

1: N3-C4-O5-C6 174°; C4-O5-C6-C7 -75°; O5-C6-C7-C8 -54°; C6-C7-C8-C9 154°; C7-C8-C9-C10 -72° | 0.00
2: N3-C4-O5-C6 176°; C4-O5-C6-C7 -176°; O5-C6-C7-C8 -160°; C6-C7-C8-C9 -178°; C7-C8-C9-C10 -57° | 0.41
3: N3-C4-O5-C6 -176°; C4-O5-C6-C7 78°; O5-C6-C7-C8 172°; C6-C7-C8-C9 176°; C7-C8-C9-C10 -52° | 2.97
4: N3-C4-O5-C6 0°; C4-O5-C6-C7 -180°; O5-C6-C7-C8 65°; C6-C7-C8-C9 172°; C7-C8-C9-C10 -56° | 3.14
5: N3-C4-O5-C6 3°; C4-O5-C6-C7 80°; O5-C6-C7-C8 -169°; C6-C7-C8-C9 -79°; C7-C8-C9-C10 -168° | 3.37

OC[C@H](CCl)[C@@H]1CO1:

1: H9-O1-C2-C3 52°; O1-C2-C3-C4 52°; C2-C3-C4-Cl5 162°; C2-C3-C6-C7 129°; hydrogen bond O1-H···O8 2.06 Å | 0.00
2: H9-O1-C2-C3 -170°; O1-C2-C3-C4 62°; C2-C3-C4-Cl5 64°; C2-C3-C6-C7 -94° | 0.36
3: H9-O1-C2-C3 -84°; O1-C2-C3-C4 45°; C2-C3-C4-Cl5 55°; C2-C3-C6-C7 23° | 0.89
4: H9-O1-C2-C3 -174°; O1-C2-C3-C4 -168°; C2-C3-C4-Cl5 -60°; C2-C3-C6-C7 -95° | 0.94
5: H9-O1-C2-C3 52°; O1-C2-C3-C4 53°; C2-C3-C4-Cl5 61°; C2-C3-C6-C7 130°; hydrogen bond O1-H···O8 2.07 Å | 1.22

C=C[C@H](CC(C)=O)N/C=C\C(N)=O:

1: C1-C2-C3-C4 -3°; C2-C3-C4-C5 178°; C3-C4-C5-C6 114°; C2-C3-N8-C9 -140°; C3-N8-C9-C10 -164°; hydrogen bond N8-H···O13 1.91 Å | 0.00
2: C1-C2-C3-C4 -109°; C2-C3-C4-C5 73°; C3-C4-C5-C6 -160°; C2-C3-N8-C9 -75°; C3-N8-C9-C10 166°; hydrogen bond N8-H···O13 1.91 Å | 0.91
3: C1-C2-C3-C4 134°; C2-C3-C4-C5 -52°; C3-C4-C5-C6 -66°; C2-C3-N8-C9 -151°; C3-N8-C9-C10 -168°; hydrogen bond N8-H···O13 1.89 Å | 1.84
4: C1-C2-C3-C4 -119°; C2-C3-C4-C5 179°; C3-C4-C5-C6 -45°; C2-C3-N8-C9 -75°; C3-N8-C9-C10 164°; hydrogen bond N8-H···O13 1.91 Å | 1.92
5: C1-C2-C3-C4 0°; C2-C3-C4-C5 73°; C3-C4-C5-C6 -160°; C2-C3-N8-C9 52°; C3-N8-C9-C10 166°; hydrogen bond N8-H···O13 1.91 Å | 2.02